Electron affinities of radicals, computed (isolated molecules, 298.15 K, ±0.5 kcal/mol):

{"radical": "C=C(C#N)COC=CC([NH])=O", "anion": "C=C(C#N)COC=CC([NH-])=O", "electron_affinity_kcal_per_mol": 70.4}